Computed geometry and vibrations (isolated molecules, Å, at the energy minimum)

**CCc1ccc2cccc(C(F)(F)F)c2c1, C13H11F3**

27
CCc1ccc2cccc(C(F)(F)F)c2c1 C13H11F3
C -3.052 1.773 0.562
C -2.167 -0.912 -1.954
C 3.736 -0.663 -0.490
C -2.055 0.046 -0.803
H -4.019 0.796 -1.103
C -0.853 0.103 -0.036
C -0.796 1.033 1.034
C 1.462 0.319 1.537
H 0.252 -1.438 -1.089
F -2.024 -2.188 -1.562
H 3.397 -0.276 -1.450
C 1.417 -0.621 0.478
H 4.032 0.185 0.126
C -3.120 0.859 -0.509
H 3.002 -1.888 1.121
H 4.615 -1.283 -0.661
H -3.902 2.402 0.780
H 2.337 -2.303 -0.449
C 0.279 -0.717 -0.285
F -3.349 -0.830 -2.570
C 0.387 1.119 1.809
H 0.423 1.831 2.624
H 2.359 0.394 2.138
F -1.228 -0.690 -2.887
H -1.846 2.557 2.137
C -1.912 1.857 1.314
C 2.626 -1.466 0.187

Frequencies (harmonic, cm-1): 42, 60, 70, 114, 140, 181, 202, 215, 283, 308, 323, 361, 384, 435, 444, 480, 522, 525, 551, 602, 614, 661, 694, 715, 748, 765, 794, 807, 850, 858, 890, 903, 942, 981, 988, 995, 1010, 1083, 1083, 1098, 1155, 1165, 1169, 1192, 1199, 1234, 1258, 1283, 1292, 1347, 1358, 1379, 1410, 1414, 1421, 1485, 1496, 1500, 1505, 1516, 1550, 1632, 1652, 1680, 3038, 3040, 3085, 3118, 3122, 3170, 3180, 3188, 3204, 3208, 3223
Zero-point energy: 5.678 eV
Entropy at 298.15 K (vibrations below 60 cm^-1 counted as 60): 482.0 J/(mol K)
Rotational constants (GHz): 0.756, 0.425, 0.293

**CCc1ccc2cccc(C(N)=O)c2c1, C13H13NO**

28
CCc1ccc2cccc(C(N)=O)c2c1 C13H13NO
H 0.913 2.795 2.528
H 1.070 3.618 -0.416
H -1.763 -3.049 -1.994
C 1.849 0.539 1.367
H -1.161 1.281 -0.006
H 2.464 3.367 0.629
C -0.287 0.709 0.268
H 2.877 -1.322 1.192
N -3.560 -1.290 -1.341
H 0.280 -4.315 -1.402
H 2.619 0.996 1.976
H 2.039 -3.242 -0.042
H -3.594 -2.124 -0.786
C 1.996 -0.750 0.932
C -1.003 -2.579 -1.385
C 1.413 3.655 0.617
C -2.417 -0.544 -1.390
C 1.140 -2.701 -0.305
C -1.176 -1.274 -0.978
C 0.693 1.288 1.037
H -0.465 3.023 1.464
H -4.419 -0.802 -1.526
C 0.995 -1.366 0.140
O -2.420 0.609 -1.779
H 1.339 4.684 0.967
C 0.163 -3.298 -1.056
C -0.167 -0.625 -0.202
C 0.581 2.717 1.490

Frequencies (harmonic, cm-1): 38, 58, 72, 120, 157, 182, 205, 221, 300, 325, 348, 356, 381, 426, 456, 471, 515, 552, 573, 585, 617, 682, 706, 715, 766, 770, 794, 813, 850, 864, 892, 920, 939, 979, 990, 992, 1028, 1083, 1086, 1096, 1102, 1165, 1173, 1198, 1229, 1258, 1280, 1292, 1355, 1357, 1377, 1410, 1411, 1416, 1479, 1495, 1496, 1504, 1515, 1548, 1619, 1625, 1640, 1675, 1752, 3037, 3040, 3086, 3116, 3121, 3166, 3176, 3185, 3186, 3205, 3212, 3597, 3735
Zero-point energy: 6.271 eV
Entropy at 298.15 K (vibrations below 60 cm^-1 counted as 60): 475.3 J/(mol K)
Rotational constants (GHz): 0.889, 0.480, 0.327

**CCc1ccc2cccc(C3CC3)c2c1, C15H16**

31
CCc1ccc2cccc(C3CC3)c2c1 C15H16
H -0.338 1.397 -4.319
H 2.422 2.736 -0.692
C 0.938 0.749 3.875
H 1.126 0.413 4.894
H -2.718 -2.326 0.638
C -1.402 -1.770 -1.076
C -0.864 -0.085 -2.839
H 1.303 1.771 3.783
C 0.491 -0.344 0.624
C 1.393 0.289 1.445
H 2.693 -0.195 3.062
C -2.597 -1.619 -0.169
C 2.094 1.417 0.952
H -2.917 -0.611 0.049
H -3.235 -1.430 -2.281
C -0.679 -0.563 -1.563
C -0.166 1.048 -3.311
C 1.879 1.876 -0.320
H -3.013 -3.149 -1.731
C 0.953 1.234 -1.179
H -0.765 -2.618 -0.852
C 0.725 1.695 -2.498
C 1.620 -0.166 2.860
H -1.551 -0.595 -3.500
H 1.248 -1.185 2.975
C -2.774 -2.108 -1.579
H 1.268 2.563 -2.850
H -0.052 -1.203 0.996
H 2.811 1.915 1.593
H -0.139 0.765 3.712
C 0.247 0.100 -0.701

Frequencies (harmonic, cm-1): 40, 62, 71, 119, 144, 181, 200, 214, 288, 303, 351, 374, 433, 447, 476, 519, 550, 560, 590, 682, 707, 711, 764, 790, 792, 806, 830, 843, 853, 886, 904, 920, 930, 946, 977, 988, 992, 1040, 1053, 1070, 1082, 1086, 1096, 1119, 1138, 1163, 1182, 1204, 1206, 1227, 1235, 1269, 1283, 1290, 1357, 1362, 1392, 1412, 1414, 1421, 1472, 1479, 1493, 1494, 1504, 1514, 1518, 1547, 1629, 1644, 1675, 3037, 3038, 3081, 3116, 3119, 3140, 3143, 3152, 3164, 3174, 3182, 3184, 3185, 3201, 3230, 3244
Zero-point energy: 7.235 eV
Entropy at 298.15 K (vibrations below 60 cm^-1 counted as 60): 473.7 J/(mol K)
Rotational constants (GHz): 0.869, 0.479, 0.323